Computed bond lengths and angles (gas phase, atoms numbered as in the SMILES, hydrogens last)

CO/C(CC(F)F)=N\COc1ccccc1:

bond,length (Å)
C1-O2,1.425
O2-C3,1.358
C3-C4,1.503
C4-C5,1.508
C5-F6,1.358
C5-F7,1.362
C3=N8,1.263
N8-C9,1.443
C9-O10,1.405
O10-C11,1.366
C11:C12,1.395
C12:C13,1.385
C13:C14,1.393
C14:C15,1.387
C15:C16,1.395
C16:C11,1.392
C1-H17,1.089
C1-H18,1.084
C1-H19,1.089
C4-H20,1.091
C4-H21,1.089
C5-H22,1.085
C9-H23,1.089
C9-H24,1.094
C12-H25,1.080
C13-H26,1.081
C14-H27,1.080
C15-H28,1.081
C16-H29,1.078

angle,value (degrees)
C1-O2-C3,119.6
O2-C3-C4,118.9
O2-C3-N8,120.6
C4-C3-N8,120.4
C3-C4-C5,111.6
C4-C5-F6,109.5
C4-C5-F7,108.5
F6-C5-F7,106.8
C3-N8-C9,117.8
N8-C9-O10,110.8
C9-O10-C11,117.8
O10-C11-C12,115.2
O10-C11-C16,124.7
C12-C11-C16,120.1

Br[C@H]1CC[C@H]2NCCC[C@H]12:

bond,length (Å)
Br1-C2,1.947
C2-C3,1.539
C3-C4,1.552
C4-C5,1.524
C5-N6,1.450
N6-C7,1.465
C7-C8,1.525
C8-C9,1.531
C9-C10,1.513
C10-C2,1.514
C10-C5,1.524
C2-H11,1.088
C3-H12,1.087
C3-H13,1.088
C4-H14,1.089
C4-H15,1.090
C5-H16,1.106
N6-H17,1.013
C7-H18,1.101
C7-H19,1.089
C8-H20,1.091
C8-H21,1.092
C9-H22,1.095
C9-H23,1.090
C10-H24,1.095

angle,value (degrees)
Br1-C2-C3,112.9
Br1-C2-C10,113.1
C3-C2-C10,104.5
C2-C3-C4,105.0
C3-C4-C5,104.2
C4-C5-N6,116.3
C4-C5-C10,103.1
N6-C5-C10,109.6
C5-N6-C7,109.7
N6-C7-C8,110.4
C7-C8-C9,111.6
C8-C9-C10,108.3
C9-C10-C2,119.5
C9-C10-C5,111.2

Br[C@H]1CC[C@H]2NCCC[C@@H]12:

bond,length (Å)
Br1-C2,1.951
C2-C3,1.531
C3-C4,1.545
C4-C5,1.541
C5-N6,1.456
N6-C7,1.461
C7-C8,1.524
C8-C9,1.524
C9-C10,1.525
C10-C2,1.520
C10-C5,1.545
C2-H11,1.088
C3-H12,1.088
C3-H13,1.088
C4-H14,1.089
C4-H15,1.088
C5-H16,1.092
N6-H17,1.011
C7-H18,1.089
C7-H19,1.093
C8-H20,1.091
C8-H21,1.094
C9-H22,1.094
C9-H23,1.090
C10-H24,1.092

angle,value (degrees)
Br1-C2-C3,112.6
Br1-C2-C10,114.7
C3-C2-C10,105.6
C2-C3-C4,104.3
C3-C4-C5,105.9
C4-C5-N6,113.2
C4-C5-C10,104.1
N6-C5-C10,116.5
C5-N6-C7,114.1
N6-C7-C8,113.7
C7-C8-C9,110.0
C8-C9-C10,110.1
C9-C10-C2,114.6
C9-C10-C5,110.8